Calculated forces (±9 kJ/mol/nm), one bond to hydrogen stretched or pressed. Atoms in the order of the SMILES, hydrogens last

molecule,bond,relaxed length (nm),length (nm),"force on H, away from its neighbour (kJ/mol/nm)",energy above the relaxed shape (kJ/mol)
C[C@@H](Cl)OS(C)(=O)=O,C1–H11,0.1086,0.0956,6262,35.9